**Isomers, computed (gas phase, 298.15 K)**

C6H8O3 (±0.8 kJ/mol)

{"isomer": "O=C1OCC[C@@H]1[C@@H]1CO1", "delta_h_relative_to_the_lowest_isomer_listed_kj_per_mol": 1}
{"isomer": "O=C1OCC[C@@H]1[C@H]1CO1", "delta_h_relative_to_the_lowest_isomer_listed_kj_per_mol": 0}

C7H11NO2 (±1.9 kJ/mol)

{"isomer": "CC#CC[C@@H](N)CC(=O)O", "delta_h_relative_to_the_lowest_isomer_listed_kj_per_mol": 162}
{"isomer": "C=C(C)C[C@@](O)(C#N)CO", "delta_h_relative_to_the_lowest_isomer_listed_kj_per_mol": 168}
{"isomer": "NC(=O)[C@@H]1CCCCC1=O", "delta_h_relative_to_the_lowest_isomer_listed_kj_per_mol": 0}